Calculated conformers (gas phase, atoms numbered as in the SMILES, hydrogens last, from a machine-learned potential, ±0.4 kJ/mol)

**COc1ccc(CCCBr)cc1**

conformer  shape                                                                      ΔE (kJ/mol)
1          C1-O2-C3-C4 179°; C5-C6-C7-C8 75°; C6-C7-C8-C9 58°; C7-C8-C9-Br10 65°      0.0
2          C1-O2-C3-C4 -180°; C5-C6-C7-C8 100°; C6-C7-C8-C9 -58°; C7-C8-C9-Br10 -65°  0.8
3          C1-O2-C3-C4 0°; C5-C6-C7-C8 90°; C6-C7-C8-C9 179°; C7-C8-C9-Br10 66°       4.8
4          C1-O2-C3-C4 -1°; C5-C6-C7-C8 -97°; C6-C7-C8-C9 176°; C7-C8-C9-Br10 65°     5.0
5          C1-O2-C3-C4 0°; C5-C6-C7-C8 71°; C6-C7-C8-C9 62°; C7-C8-C9-Br10 179°       5.1

**COc1ccc(CCCC(F)(F)F)cc1**

conformer  shape                                                                                         ΔE (kJ/mol)
1          C1-O2-C3-C4 179°; C5-C6-C7-C8 107°; C6-C7-C8-C9 -62°; C7-C8-C9-C10 -180°; C8-C9-C10-F11 -60°  0.0
2          C1-O2-C3-C4 179°; C5-C6-C7-C8 71°; C6-C7-C8-C9 59°; C7-C8-C9-C10 73°; C8-C9-C10-F11 -66°      1.5
3          C1-O2-C3-C4 0°; C5-C6-C7-C8 89°; C6-C7-C8-C9 -180°; C7-C8-C9-C10 180°; C8-C9-C10-F11 -61°     1.7
4          C1-O2-C3-C4 180°; C5-C6-C7-C8 -79°; C6-C7-C8-C9 178°; C7-C8-C9-C10 -180°; C8-C9-C10-F11 180°  1.7
5          C1-O2-C3-C4 179°; C5-C6-C7-C8 101°; C6-C7-C8-C9 -60°; C7-C8-C9-C10 -74°; C8-C9-C10-F11 -55°   2.3